Calculated vibrations (isolated molecules, harmonic)

O=C(Nc1cnccn1)[C@H]1CCC[C@@H]2CCCCCC[C@H]2C1, C18H27N3O

Vibrational wavenumbers, cm⁻¹: 14, 30, 35, 66, 89, 99, 119, 149, 159, 189, 206, 236, 239, 261, 287, 322, 326, 341, 344, 360, 382, 396, 423, 425, 468, 500, 517, 536, 563, 610, 616, 628, 674, 699, 730, 751, 773, 778, 795, 806, 826, 839, 859, 862, 872, 894, 917, 945, 951, 964, 966, 984, 989, 1007, 1015, 1026, 1032, 1042, 1070, 1081, 1091, 1102, 1117, 1130, 1140, 1148, 1163, 1165, 1176, 1194, 1199, 1212, 1223, 1231, 1243, 1268, 1280, 1288, 1290, 1299, 1311, 1322, 1326, 1327, 1337, 1356, 1368, 1372, 1377, 1390, 1393, 1398, 1403, 1407, 1409, 1413, 1414, 1418, 1450, 1480, 1483, 1485, 1489, 1491, 1494, 1501, 1505, 1509, 1517, 1529, 1553, 1590, 1628, 1756, 2997, 3005, 3010, 3016, 3017, 3021, 3029, 3032, 3034, 3038, 3041, 3044, 3048, 3052, 3054, 3063, 3065, 3067, 3074, 3085, 3088, 3094, 3108, 3183, 3202, 3248, 3612
Zero-point energy: 1146 kJ/mol
Entropy at 298.15 K (vibrations below 60 cm^-1 counted as 60): 594.0 J/(mol K)
Rotational constants (GHz): 0.942, 0.107, 0.104

O/C=C/[C@H]1C[C@H]1[SiH3], C5H10OSi

Vibrational wavenumbers, cm⁻¹: 55, 105, 136, 189, 222, 247, 397, 426, 458, 573, 593, 679, 724, 815, 832, 876, 917, 946, 964, 967, 970, 1008, 1040, 1082, 1116, 1127, 1155, 1220, 1260, 1320, 1339, 1393, 1422, 1498, 1723, 2238, 2244, 2257, 3128, 3139, 3141, 3149, 3214, 3231, 3824
Zero-point energy: 355 kJ/mol
Entropy at 298.15 K (vibrations below 60 cm^-1 counted as 60): 381.8 J/(mol K)
Rotational constants (GHz): 3.338, 1.288, 1.055

O/C=C/[C@H]1C[C@@H]1[SiH3], C5H10OSi

Vibrational wavenumbers, cm⁻¹: 72, 104, 130, 179, 198, 260, 365, 411, 441, 574, 609, 669, 735, 816, 856, 895, 909, 952, 963, 965, 973, 1010, 1064, 1079, 1112, 1127, 1159, 1236, 1257, 1278, 1335, 1395, 1426, 1498, 1722, 2238, 2243, 2246, 3125, 3133, 3142, 3148, 3214, 3231, 3826
Zero-point energy: 355 kJ/mol
Entropy at 298.15 K (vibrations below 60 cm^-1 counted as 60): 381.9 J/(mol K)
Rotational constants (GHz): 7.869, 0.820, 0.783

O/C=C\[C@H]1C[C@H]1[SiH3], C5H10OSi

Vibrational wavenumbers, cm⁻¹: 53, 100, 153, 176, 231, 296, 376, 482, 561, 584, 681, 701, 726, 758, 832, 872, 927, 944, 957, 963, 970, 996, 1020, 1082, 1094, 1135, 1151, 1213, 1237, 1324, 1355, 1383, 1449, 1494, 1707, 2243, 2248, 2260, 3129, 3131, 3150, 3182, 3222, 3223, 3790
Zero-point energy: 356 kJ/mol
Entropy at 298.15 K (vibrations below 60 cm^-1 counted as 60): 377.3 J/(mol K)
Rotational constants (GHz): 4.072, 1.259, 1.130

O/C=C\[C@H]1C[C@@H]1[SiH3], C5H10OSi

Vibrational wavenumbers, cm⁻¹: 73, 91, 142, 167, 239, 282, 340, 479, 559, 597, 649, 704, 740, 764, 820, 892, 937, 955, 955, 963, 976, 991, 1038, 1078, 1110, 1130, 1151, 1222, 1233, 1278, 1355, 1383, 1449, 1498, 1706, 2232, 2245, 2255, 3118, 3137, 3143, 3189, 3224, 3230, 3787
Zero-point energy: 356 kJ/mol
Entropy at 298.15 K (vibrations below 60 cm^-1 counted as 60): 378.7 J/(mol K)
Rotational constants (GHz): 3.500, 1.392, 1.067

OC[C@H]1CO[C@H](C2CC2)C1, C8H14O2

Vibrational wavenumbers, cm⁻¹: 44, 80, 127, 148, 206, 278, 287, 333, 407, 478, 489, 517, 704, 769, 802, 821, 832, 836, 913, 924, 939, 965, 974, 1002, 1012, 1041, 1052, 1075, 1098, 1113, 1127, 1132, 1178, 1200, 1217, 1225, 1238, 1251, 1296, 1308, 1336, 1348, 1357, 1380, 1403, 1445, 1460, 1475, 1495, 1518, 1520, 1530, 2996, 3005, 3055, 3060, 3072, 3082, 3099, 3121, 3144, 3148, 3153, 3230, 3244, 3755
Zero-point energy: 561 kJ/mol
Entropy at 298.15 K (vibrations below 60 cm^-1 counted as 60): 404.7 J/(mol K)
Rotational constants (GHz): 2.921, 0.787, 0.775